Conformers (calculated, gas phase, atoms numbered as in the SMILES, hydrogens last, ±0.1 kcal/mol)

CN(C)c1ccc2cc(CN)oc2c1

| conformer | shape | energy above the lowest (kcal/mol) |
| --- | --- | --- |
| 1 | C1-N2-C4-C5 -23°; C8-C9-C10-N11 -114°; C9-C10-N11-H26 -60° | 0.00 |
| 2 | C1-N2-C4-C5 -167°; C8-C9-C10-N11 112°; C9-C10-N11-H26 60° | 0.01 |
| 3 | C1-N2-C4-C5 -48°; C8-C9-C10-N11 0°; C9-C10-N11-H26 -59° | 0.67 |
| 4 | C1-N2-C4-C5 -36°; C8-C9-C10-N11 12°; C9-C10-N11-H26 69° | 1.15 |
| 5 | C1-N2-C4-C5 166°; C8-C9-C10-N11 -117°; C9-C10-N11-H26 -57° | 1.38 |

CSCC(=O)/C=C(\O)S

| conformer | shape | energy above the lowest (kcal/mol) |
| --- | --- | --- |
| 1 | C1-S2-C3-C4 -65°; S2-C3-C4-O5 99°; C3-C4-C6-C7 179°; C6-C7-O8-H16 0°; C6-C7-S9-H17 -179°; hydrogen bond O8-H···O5 1.59 Å | 0.00 |
| 2 | C1-S2-C3-C4 64°; S2-C3-C4-O5 -104°; C3-C4-C6-C7 -179°; C6-C7-O8-H16 0°; C6-C7-S9-H17 -179°; hydrogen bond O8-H···O5 1.60 Å | 0.00 |
| 3 | C1-S2-C3-C4 64°; S2-C3-C4-O5 -102°; C3-C4-C6-C7 -179°; C6-C7-O8-H16 0°; C6-C7-S9-H17 0°; hydrogen bond O8-H···O5 1.59 Å | 0.61 |
| 4 | C1-S2-C3-C4 178°; S2-C3-C4-O5 129°; C3-C4-C6-C7 -179°; C6-C7-O8-H16 0°; C6-C7-S9-H17 180°; hydrogen bond O8-H···O5 1.58 Å | 2.30 |
| 5 | C1-S2-C3-C4 -179°; S2-C3-C4-O5 -124°; C3-C4-C6-C7 180°; C6-C7-O8-H16 0°; C6-C7-S9-H17 0°; hydrogen bond O8-H···O5 1.59 Å | 2.88 |

O=[N+]([O-])[C@H](Cc1cncs1)S(=O)(=O)c1ccnc(CO)c1

| conformer | shape | energy above the lowest (kcal/mol) |
| --- | --- | --- |
| 1 | O1-N2-C4-C5 50°; N2-C4-C5-C6 174°; C4-C5-C6-C7 115°; N2-C4-S11-O12 98°; C4-S11-C14-C15 71°; hydrogen bond O20-H···N17 2.17 Å | 0.00 |
| 2 | O1-N2-C4-C5 -146°; N2-C4-C5-C6 68°; C4-C5-C6-C7 101°; N2-C4-S11-O12 61°; C4-S11-C14-C15 -87°; hydrogen bond O20-H···N17 2.01 Å | 0.90 |
| 3 | O1-N2-C4-C5 -128°; N2-C4-C5-C6 61°; C4-C5-C6-C7 -104°; N2-C4-S11-O12 -172°; C4-S11-C14-C15 92°; hydrogen bond O20-H···N17 2.01 Å | 0.94 |
| 4 | O1-N2-C4-C5 -133°; N2-C4-C5-C6 64°; C4-C5-C6-C7 96°; N2-C4-S11-O12 -175°; C4-S11-C14-C15 -91°; hydrogen bond O20-H···N17 2.00 Å | 1.26 |
| 5 | O1-N2-C4-C5 52°; N2-C4-C5-C6 62°; C4-C5-C6-C7 -97°; N2-C4-S11-O12 -41°; C4-S11-C14-C15 -94° | 1.62 |

CO[C@]12CCCN(C(C)C)[C@]1(S(N)(=O)=O)CCS[C@]2(N)NC(C)=O

| conformer | shape | energy above the lowest (kcal/mol) |
| --- | --- | --- |
| 1 | C1-O2-C3-C4 -46°; C6-N7-C8-C9 -85°; N7-C11-S12-N13 -157°; C11-S12-N13-H41 150°; S18-C19-N20-H47 -169°; O2 on C3 axial; C19 on C3 equatorial; C8 on N7 equatorial; S12 on C11 axial; C16 on C11 equatorial; O2 on C3 axial; C4 on C3 equatorial; N7 on C11 equatorial; S12 on C11 axial; N20 on C19 axial; N21 on C19 equatorial; hydrogen bond N13-H···N20 2.17 Å; hydrogen bond N20-H···O24 2.15 Å | 0.00 |
| 2 | C1-O2-C3-C4 -24°; C6-N7-C8-C9 -57°; N7-C11-S12-N13 -166°; C11-S12-N13-H41 -78°; S18-C19-N20-H47 -44°; hydrogen bond N13-H···N20 2.07 Å; hydrogen bond N20-H···O24 2.05 Å | 2.04 |
| 3 | C1-O2-C3-C4 -38°; C6-N7-C8-C9 -82°; N7-C11-S12-N13 81°; C11-S12-N13-H41 93°; S18-C19-N20-H47 -139°; O2 on C3 axial; C19 on C3 equatorial; C8 on N7 equatorial; S12 on C11 axial; C16 on C11 equatorial; O2 on C3 axial; C4 on C3 equatorial; N7 on C11 equatorial; S12 on C11 axial; N20 on C19 axial; N21 on C19 equatorial; hydrogen bond N20-H···O24 1.93 Å | 3.11 |
| 4 | C1-O2-C3-C4 -45°; C6-N7-C8-C9 -57°; N7-C11-S12-N13 -42°; C11-S12-N13-H41 -84°; S18-C19-N20-H47 26°; O2 on C3 axial; C19 on C3 equatorial; C8 on N7 axial; S12 on C11 axial; C16 on C11 equatorial; O2 on C3 axial; C4 on C3 equatorial; N7 on C11 equatorial; S12 on C11 axial; N20 on C19 axial; N21 on C19 equatorial; hydrogen bond N20-H···O15 2.28 Å | 6.70 |
| 5 | C1-O2-C3-C4 -53°; C6-N7-C8-C9 -88°; N7-C11-S12-N13 86°; C11-S12-N13-H41 64°; S18-C19-N20-H47 46°; O2 on C3 axial; C19 on C3 equatorial; C8 on N7 equatorial; S12 on C11 axial; C16 on C11 equatorial; O2 on C3 axial; C4 on C3 equatorial; N7 on C11 equatorial; S12 on C11 axial; N20 on C19 axial; N21 on C19 equatorial; hydrogen bond N13-H···N20 2.28 Å; hydrogen bond N20-H···O15 1.96 Å | 6.88 |

CO[C@]12CCCN(C(C)C)[C@]1(S(N)(=O)=O)CCS[C@@]2(N)NC(C)=O

| conformer | shape | energy above the lowest (kcal/mol) |
| --- | --- | --- |
| 1 | C1-O2-C3-C4 -36°; C6-N7-C8-C9 74°; N7-C11-S12-N13 50°; C11-S12-N13-H41 -80°; S18-C19-N20-H47 168°; hydrogen bond N20-H···O24 2.10 Å; hydrogen bond N21-H···O14 1.75 Å | 0.00 |
| 2 | C1-O2-C3-C4 -29°; C6-N7-C8-C9 34°; N7-C11-S12-N13 -128°; C11-S12-N13-H41 142°; S18-C19-N20-H47 -75°; hydrogen bond N20-H···O24 1.97 Å; hydrogen bond N21-H···O14 1.93 Å | 2.10 |
| 3 | C1-O2-C3-C4 164°; C6-N7-C8-C9 32°; N7-C11-S12-N13 -120°; C11-S12-N13-H41 136°; S18-C19-N20-H47 177°; hydrogen bond N20-H···O24 2.27 Å; hydrogen bond N21-H···O14 1.99 Å | 4.66 |
| 4 | C1-O2-C3-C4 162°; C6-N7-C8-C9 -51°; N7-C11-S12-N13 -32°; C11-S12-N13-H41 -79°; S18-C19-N20-H47 -59°; O2 on C3 axial; C19 on C3 equatorial; C8 on N7 equatorial; S12 on C11 axial; C16 on C11 equatorial; O2 on C3 axial; C4 on C3 equatorial; N7 on C11 equatorial; S12 on C11 axial; N20 on C19 equatorial; N21 on C19 axial; hydrogen bond N20-H···O24 2.14 Å; hydrogen bond N21-H···O15 2.06 Å | 4.72 |

CO[C@]12CCCN(C(C)C)[C@@]1(S(N)(=O)=O)CCS[C@@]2(N)NC(C)=O

| conformer | shape | energy above the lowest (kcal/mol) |
| --- | --- | --- |
| 1 | C1-O2-C3-C4 -48°; C6-N7-C8-C9 95°; N7-C11-S12-N13 48°; C11-S12-N13-H41 -112°; S18-C19-N20-H47 48°; hydrogen bond N20-H···O24 2.26 Å; hydrogen bond N21-H···N7 2.06 Å | 0.00 |
| 2 | C1-O2-C3-C4 -60°; C6-N7-C8-C9 65°; N7-C11-S12-N13 -49°; C11-S12-N13-H41 -58°; S18-C19-N20-H47 30°; hydrogen bond N13-H···O2 2.12 Å; hydrogen bond N20-H···O15 1.83 Å | 0.73 |
| 3 | C1-O2-C3-C4 -10°; C6-N7-C8-C9 90°; N7-C11-S12-N13 44°; C11-S12-N13-H41 133°; S18-C19-N20-H47 166°; hydrogen bond N20-H···O24 2.03 Å | 2.38 |
| 4 | C1-O2-C3-C4 -65°; C6-N7-C8-C9 -61°; N7-C11-S12-N13 -52°; C11-S12-N13-H41 66°; S18-C19-N20-H47 -75°; hydrogen bond N13-H···O2 2.10 Å; hydrogen bond N20-H···O14 1.85 Å; hydrogen bond N20-H···O24 2.03 Å | 2.56 |